# Enthalpies of isomers (computed, isolated molecules, 298.15 K)

## C11H15N3O3 (±0.3 kcal/mol)

isomer: enthalpy above the lowest of these (kcal/mol)
- NN[C@H]1C[C@@H](O)CCc2ccc([N+](=O)[O-])cc21: 0.0
- NN[C@H]1C[C@H](O)CCc2ccc([N+](=O)[O-])cc21: 4.5

## C6H5N7O3 (±0.7 kcal/mol)

- CC(=O)Nc1cc(Oc2nnon2)nnn1: 0.0
- O=C(c1nnn[nH]1)[C@H](/C=N\O)c1ncon1: 2.8
- CCOc1nnnc2nnc([N+](=O)[O-])nc12: 52.3

## C9H11NO2 (±0.5 kcal/mol)

- Nc1ccc(CO/C=C\O)cc1: 0.0
- N/C=C\OCOc1ccccc1: 5.7
- C#CC[C@H](C=C)N/C=C\C(=O)O: 24.5
- C#C[C@H](C=C)N/C=C\CC(=O)O: 36.4

## C15H24N2O2 (±0.3 kcal/mol)

- CCc1oc2c(c1O[C@H]1CC[C@@H]1NC)CCCCN2: 0.0
- CCc1oc2c(c1O[C@H]1CC[C@H]1NC)CCCCN2: 2.9

## C14H21N3O2S (±0.3 kcal/mol)

- Cc1cc(NCCO)cc(O[C@H]2S[C@@H]3NCCC[C@@H]32)n1: 0.0
- Cc1cc(NCCO)cc(O[C@H]2S[C@H]3NCCC[C@@H]23)n1: 3.5
- Cc1cc(NCCO)cc(O[C@H]2S[C@H]3NCCC[C@H]23)n1: 9.8
- Cc1cc(NCCO)cc(O[C@H]2S[C@@H]3NCCC[C@H]32)n1: 11.2

## C10H21BN2O3 (±0.3 kcal/mol)

- C=C[C@]1(B(O)OCCO)CCC[C@H](NN)C1: 0.0
- C=C[C@]1(B(O)OCCO)CCC[C@@H](NN)C1: 3.6